Conformers of CP(C)[C@@]1([C@@H](CC[C@H]2CCCN2)Cc2cnnnc2)CCCCN1, computed (isolated molecules, atoms numbered as in the SMILES, hydrogens last, machine-learned potential, ±0.4 kJ/mol)

| conformer | shape | ΔE (kJ/mol) |
| --- | --- | --- |
| 1 | C1-P2-C4-C5 -167°; P2-C4-C5-C6 75°; C4-C5-C6-C7 -167°; C5-C6-C7-C8 63°; C6-C7-C8-C9 61°; P2 on C4 axial; C5 on C4 equatorial | 0.00 |
| 2 | C1-P2-C4-C5 -51°; P2-C4-C5-C6 88°; C4-C5-C6-C7 -154°; C5-C6-C7-C8 -177°; C6-C7-C8-C9 66°; P2 on C4 axial; C5 on C4 equatorial | 5.40 |
| 3 | C1-P2-C4-C5 -47°; P2-C4-C5-C6 176°; C4-C5-C6-C7 72°; C5-C6-C7-C8 180°; C6-C7-C8-C9 70°; P2 on C4 axial; C5 on C4 equatorial | 10.91 |
| 4 | C1-P2-C4-C5 177°; P2-C4-C5-C6 -79°; C4-C5-C6-C7 -147°; C5-C6-C7-C8 -178°; C6-C7-C8-C9 64° | 14.69 |
| 5 | C1-P2-C4-C5 -169°; P2-C4-C5-C6 -61°; C4-C5-C6-C7 -70°; C5-C6-C7-C8 -164°; C6-C7-C8-C9 -62° | 16.18 |